Calculated tautomers (isolated molecules, 298.15 K, machine-learned potential, ±3 kJ/mol):

tautomer A: tautomer B, ΔH (A to B) (kJ/mol), ΔG (A to B) (kJ/mol), B at equilibrium (%)
CC(C)(C)C1CCC(=O)C([N+](=O)[O-])C1: CC(C)(C)C1CCC(O)=C([N+](=O)[O-])C1, -10.3, -7.1, 95
CC(C)(C)C1CCC(=O)C([N+](=O)[O-])C1: CC(C)(C)C1CCC(=O)C(=[N+]([O-])O)C1, 3.4, 6.7, 6
CC(C)(C)C1CCC(=O)C([N+](=O)[O-])C1: CC(C)(C)C1CC=C(O)C(=[N+]([O-])O)C1, 47.6, 47.8, <1
CC(C)(C)C1CCC(=O)C([N+](=O)[O-])C1: CC(C)(C)C1CC=C(O)C([N+](=O)[O-])C1, 24.1, 25.5, <1